Calculated vibrations (gas phase, harmonic)

O=CC(=O)CCC(=O)CO, C6H8O4:

Harmonic vibrations (cm^-1): 24, 42, 74, 125, 131, 176, 208, 277, 331, 398, 410, 438, 479, 522, 647, 668, 744, 822, 864, 926, 1011, 1025, 1045, 1109, 1158, 1184, 1210, 1247, 1278, 1316, 1364, 1392, 1413, 1443, 1460, 1463, 1493, 1762, 1772, 1775, 2985, 3006, 3043, 3052, 3065, 3100, 3110, 3730
Zero-point energy: 361 kJ/mol
Entropy at 298.15 K (vibrations below 60 cm^-1 counted as 60): 431.2 J/(mol K)
Rotational constants (GHz): 3.281, 0.629, 0.614

O=CC(=O)CCC(=O)Cl, C5H5ClO3:

Harmonic vibrations (cm^-1): 28, 47, 86, 123, 181, 234, 261, 383, 439, 459, 486, 525, 658, 704, 760, 889, 957, 980, 1022, 1075, 1183, 1209, 1258, 1363, 1379, 1412, 1445, 1452, 1765, 1774, 1844, 2988, 3061, 3075, 3108, 3125
Zero-point energy: 250 kJ/mol
Entropy at 298.15 K (vibrations below 60 cm^-1 counted as 60): 409.2 J/(mol K)
Rotational constants (GHz): 3.783, 0.620, 0.611

O=CC(=O)CCC(=O)c1ccc(C(F)(F)F)cc1, C12H9F3O3:

Harmonic vibrations (cm^-1): 5, 11, 30, 38, 74, 95, 103, 116, 180, 188, 219, 237, 284, 318, 350, 398, 407, 432, 466, 484, 504, 518, 562, 587, 608, 640, 647, 698, 739, 751, 777, 799, 854, 867, 897, 975, 987, 1004, 1008, 1021, 1036, 1070, 1091, 1128, 1172, 1184, 1203, 1212, 1216, 1240, 1270, 1337, 1338, 1359, 1363, 1390, 1405, 1441, 1455, 1472, 1553, 1627, 1667, 1739, 1763, 1774, 2983, 3051, 3060, 3098, 3131, 3201, 3204, 3218, 3223
Zero-point energy: 500 kJ/mol
Entropy at 298.15 K (vibrations below 60 cm^-1 counted as 60): 549.2 J/(mol K)
Rotational constants (GHz): 1.466, 0.139, 0.136